Proton affinities (computed, gas phase, 298.15 K, ±0.6 kcal/mol)

NCOc1ncncn1

ion formed: atom | proton affinity (kcal/mol)
NCOc1nc[nH+]cn1: N | 214.1
[NH3+]COc1ncncn1: N | 209.5
NCOc1ncnc[nH+]1: N | 209.0

O=[N+]([O-])c1ccc(-n2ccnn2)cc1

O=[N+]([O-])c1ccc(-n2ccn[nH+]2)cc1: N | 202.0

CC(C)(C[N+](=O)[O-])S(C)(=O)=O

CC(C)(C[N+](=O)[O-])S(C)(=O)=[OH+]: O | 198.7

CC#CCC(C)OC(=O)CCOC

CC#CCC(C)OC(=[OH+])CCOC: O | 217.9

CCCC(=O)OC(=O)Cc1ccncc1

CCCC(=O)OC(=O)Cc1cc[nH+]cc1: N | 226.4
CCCC(=[OH+])OC(=O)Cc1ccncc1: O | 199.7
CCCC(=O)OC(=[OH+])Cc1ccncc1: O | 199.4

COC(O)(CCC#N)c1ccc(C)cc1

C[OH+]C(O)(CCC#N)c1ccc(C)cc1: O | 204.3
COC(O)(CCC#[NH+])c1ccc(C)cc1: N | 198.8

CSC1CC(CN)OC1=O

CSC1CC(C[NH3+])OC1=O: N | 220.7
CSC1CC(CN)OC1=[OH+]: O | 207.4
C[SH+]C1CC(CN)OC1=O: S | 201.2